## Reaction thermochemistry (computed, isolated molecules, 298.15 K, ±2 kJ/mol)

reaction,type,ΔH (kJ/mol),Gibbs energy of reaction (kJ/mol)
ON=CC1CCOCC1 + ClCl -> ON=CC1CCOC(Cl)C1 + Cl,chlorination of a saturated carbon,-130,-128
ON=CC1CCOCC1 + [H][H] -> ONCC1CCOCC1,hydrogenation of the C=N bond,-58,-21
ON=CC1CCOCC1 + ClCl -> ON=CC1(Cl)CCOCC1 + Cl,chlorination of a saturated carbon,-129,-125
ON=CC1CCOCC1 + C -> C=NO + CC1CCOCC1,exchange of groups with methane,35,30
CC1CCC(F)CN1 + ClCl -> CC1(Cl)CCC(F)CN1 + Cl,chlorination of a saturated carbon,-156,-152
CC1CCC(F)CN1 + ClCl -> CC1NCC(F)CC1Cl + Cl,chlorination of a saturated carbon,-128,-126
C=CCC1CCN=N1 + Br -> CC(Br)CC1CCN=N1,addition of hydrogen bromide to the C=C bond,-83,-38
C=CCC1CCN=N1 + Cl -> CC(Cl)CC1CCN=N1,addition of hydrogen chloride to the C=C bond,-76,-31
C=CCC1CCN=N1 + Cl -> ClCCCC1CCN=N1,addition of hydrogen chloride to the C=C bond,-62,-17
C=CCC1CCN=N1 + O -> CC(O)CC1CCN=N1,addition of water to the C=C bond,-55,-6